House of single atoms of O and P, P8O7, calculated

Start (Å):
O -3.73 -0.02 -0.05
O -0.22 -0.02 0.02
P 1.51 -0.05 -0.01
O 3.40 0.01 -0.18
P 3.83 1.35 -0.10
O 3.85 3.14 -0.04
P 3.87 5.04 0.02
P 2.80 6.20 -0.00
O 1.51 7.59 0.03
P 0.10 8.80 0.02
P -0.97 7.76 -0.03
P -2.48 6.60 0.07
O -3.67 5.30 0.06
O -3.91 3.65 0.09
P -3.91 1.82 0.01

Relaxed: P8O7
Energy released: 33.0 eV, ±2%